## Reaction enthalpies from bond strengths, computed (gas phase, 298.15 K, bond dissociation enthalpies in kcal/mol, ±0.7 kcal/mol)

C[Si](C)(C)c1ccc(C(N)=O)c2cnccc12 + OO → C[Si](C)(C)c1ccc(C(=O)O)c2cnccc12 + NO
Broken: C-N in C[Si](C)(C)c1ccc(C(N)=O)c2cnccc12 97.3, O-O in OO 50.1
Formed: C-O in C[Si](C)(C)c1ccc(C(=O)O)c2cnccc12 107.6, N-O in NO 63.6
ΔH = 147.4 - 171.2 = -23.8 kcal/mol

C[Si](C)(C)c1ccc2ccccc2c1NO + C → C[Si](C)(C)C + ONc1cccc2ccccc12
Broken: Si-C in C[Si](C)(C)c1ccc2ccccc2c1NO 103.9, C-H in C 104.7
Formed: Si-C in C[Si](C)(C)C 93.0, C-H in ONc1cccc2ccccc12 114.4
ΔH = 208.6 - 207.4 = 1.2 kcal/mol